Distorted molecules: calculated forces (eV/Å, ±0.009) and positions (Å); atoms in the order of the SMILES, hydrogens last

CC(=O)C/C=C\CC(C)=O

Energy above the relaxed shape: 6.374 eV

{"atoms": ["C", "C", "O", "C", "C", "C", "C", "C", "C", "O", "H", "H", "H", "H", "H", "H", "H", "H", "H", "H", "H", "H"],
 "forces": [[8.529, -0.371, -1.929], [-2.823, -3.291, 2.741], [1.231, 1.342, -1.272], [-5.719, -15.881, -2.361], [0.045, -2.815, 1.371], [0.948, 8.01, -0.587], [-0.221, -6.856, 0.213], [3.902, 0.925, 1.72], [-5.518, -1.9, -0.995], [-1.216, -0.555, -0.286], [0.964, 0.061, -0.467], [-7.57, -2.202, 3.543], [-0.733, 4.002, -1.671], [5.755, -2.213, 5.507], [1.028, 17.303, -6.838], [-0.382, 1.32, -0.144], [-0.23, -0.635, -0.464], [-1.559, 1.495, 0.979], [-0.054, 0.913, -0.061], [0.819, -0.164, 0.113], [0.251, -0.133, 0.43], [2.554, 1.643, 0.458]],
 "positions": [[-1.878, 1.662, -0.324], [-0.717, 1.506, 0.645], [-0.97, 0.764, 1.63], [0.613, 2.03, 0.391], [1.032, 1.168, -1.102], [1.226, -0.229, -1.179], [1.241, -0.959, -0.012], [-0.204, -1.765, -0.083], [-0.286, -2.49, 1.215], [-0.904, -1.619, -1.029], [-1.722, 1.013, -1.18], [-2.702, 1.306, -0.089], [-1.764, 2.599, -0.635], [1.373, 1.839, 0.898], [0.705, 2.793, 0.063], [1.253, 1.62, -2.044], [1.661, -0.541, -2.102], [2.016, -1.85, -0.245], [1.435, -0.65, 1.001], [0.561, -3.065, 1.489], [-0.556, -1.692, 1.903], [-1.283, -3.221, 1.145]]}

COC/C=C\C(=O)CNC(C)=O

Energy above the relaxed shape: 0.548 eV

{"atoms": ["C", "O", "C", "C", "C", "C", "O", "C", "N", "C", "C", "O", "H", "H", "H", "H", "H", "H", "H", "H", "H", "H", "H", "H", "H"],
 "forces": [[-0.04, 0.042, 0.172], [-0.69, -0.472, -1.25], [7.91, 2.951, 3.791], [-1.268, 0.094, -0.629], [0.106, -0.048, 0.093], [-0.076, -0.04, -0.057], [0.001, -0.052, -0.009], [0.026, 0.018, 0.028], [-0.026, 0.021, 0.001], [-0.003, -0.003, -0.01], [0.007, 0.019, 0.023], [0.007, -0.007, -0.006], [-0.03, 0.029, -0.006], [0.004, 0.022, -0.017], [-0.022, 0.038, 0.045], [-0.938, -0.98, 0.193], [-4.962, -1.889, -2.33], [-0.094, 0.199, 0.012], [0.083, 0.076, -0.031], [-0.004, -0.007, -0.005], [0.003, 0.01, 0.006], [0.008, -0.003, -0.004], [-0.007, -0.007, -0.006], [0.006, -0.008, -0.007], [-0.001, -0.001, 0.002]],
 "positions": [[-1.938, 2.531, 3.805], [-0.967, 1.511, 3.754], [-0.83, 1.066, 2.367], [0.31, 0.031, 2.474], [0.822, -0.636, 1.432], [0.419, -0.388, 0.04], [-0.406, 0.455, -0.274], [1.089, -1.249, -1.005], [0.601, -0.909, -2.306], [1.028, -1.575, -3.406], [0.422, -1.141, -4.717], [1.852, -2.471, -3.331], [-2.071, 2.798, 4.85], [-1.612, 3.412, 3.245], [-2.892, 2.189, 3.394], [-0.37, 1.951, 1.819], [-1.639, 0.746, 1.946], [0.654, -0.21, 3.473], [1.568, -1.402, 1.6], [2.172, -1.113, -0.934], [0.903, -2.302, -0.771], [-0.091, -0.18, -2.354], [-0.079, -1.995, -5.165], [-0.286, -0.323, -4.607], [1.224, -0.837, -5.385]]}

CC#C/C=C/c1ccc(F)cc1

Energy above the relaxed shape: 7.010 eV

{"atoms": ["C", "C", "C", "C", "C", "C", "C", "C", "C", "F", "C", "C", "H", "H", "H", "H", "H", "H", "H", "H", "H"],
 "forces": [[-1.223, 2.234, 13.844], [-0.178, -0.216, -0.525], [0.465, -1.194, -1.181], [-3.369, -11.668, 12.547], [4.434, 14.993, -11.042], [-3.816, -2.29, 2.95], [3.779, 0.795, -6.742], [-1.909, 6.228, 2.445], [3.832, -3.494, -4.033], [-0.408, -0.624, 0.815], [-4.468, 1.459, 4.366], [1.287, 3.01, 0.749], [-0.196, 0.292, -9.268], [1.745, -0.71, -0.274], [-0.386, -0.687, -3.108], [0.979, 0.256, -3.351], [-1.943, -0.802, 2.55], [-0.527, -4.9, 4.707], [0.477, -1.238, -2.5], [0.703, -0.18, -0.953], [0.723, -1.262, -1.994]],
 "positions": [[0.566, -5.217, -1.113], [0.34, -3.778, -0.475], [0.125, -2.681, 0.021], [-0.086, -1.3, 0.306], [0.079, -0.416, -0.441], [-0.057, 1.124, -0.103], [-0.791, 1.555, 1.176], [-0.788, 2.816, 1.593], [-0.61, 3.912, 0.684], [-0.631, 5.232, 0.883], [0.115, 3.475, -0.628], [0.123, 2.111, -1.004], [0.681, -5.007, -2.002], [1.499, -5.334, -0.63], [-0.014, -5.705, -0.241], [-0.501, -1.196, 1.49], [0.693, -0.415, -1.504], [-0.767, 0.967, 1.925], [-1.071, 3.16, 2.707], [0.171, 4.359, -1.231], [0.589, 2.063, -1.924]]}

CO[C@@H]1C=C1Br

Energy above the relaxed shape: 3.294 eV

{"atoms": ["C", "O", "C", "C", "C", "Br", "H", "H", "H", "H", "H"],
 "forces": [[0.42, 9.336, -5.466], [-6.752, -0.603, 2.5], [0.141, -3.501, -3.285], [14.357, 4.756, 3.375], [-2.947, -0.44, -1.36], [-0.129, 0.025, 0.057], [1.461, -2.052, -0.425], [0.745, -0.929, 1.152], [2.911, -4.567, 5.034], [-0.539, 1.037, -0.237], [-9.67, -3.061, -1.348]],
 "positions": [[1.49, -0.659, -0.778], [0.193, -0.587, -0.954], [-0.53, -0.227, 0.487], [-2.027, 0.205, 0.287], [-1.032, 1.044, 0.753], [-0.484, 2.739, 1.229], [1.631, 0.525, -0.462], [1.871, -0.647, -1.826], [1.865, -1.111, -0.037], [-0.123, -1.037, 1.143], [-2.882, -0.078, 0.185]]}

O=C(/C=C\C1CCC1)OC[N+](=O)[O-]

Energy above the relaxed shape: 1.691 eV

{"atoms": ["O", "C", "C", "C", "C", "C", "C", "C", "O", "C", "N", "O", "O", "H", "H", "H", "H", "H", "H", "H", "H", "H", "H", "H"],
 "forces": [[-2.482, -0.34, 1.021], [5.348, 0.509, 0.07], [-6.728, 0.594, -3.59], [4.132, -0.833, 5.131], [-0.444, -0.844, 2.006], [-0.875, -0.123, 1.558], [-6.302, 2.066, -5.554], [1.196, 1.533, 0.29], [-0.632, -1.156, 1.145], [-0.828, 1.546, -0.965], [-2.799, -1.498, -0.438], [2.767, 1.332, 0.825], [-0.628, 0.075, -0.305], [1.548, 0.049, -3.359], [-0.337, 0.18, -0.326], [0.265, -0.203, -0.249], [1.513, 0.003, -0.816], [-0.121, 0.109, -0.083], [5.625, -2.193, 3.782], [-0.014, -0.095, -0.13], [-0.585, -0.482, -0.084], [-0.528, 0.27, 0.319], [-0.207, -0.369, 0.32], [1.116, -0.127, -0.565]],
 "positions": [[-1.526, -0.159, -0.482], [-0.89, -0.04, -1.46], [0.666, -0.175, -1.42], [1.393, -0.274, -0.417], [1.029, -0.328, 0.991], [1.957, 0.35, 2.005], [1.764, -0.813, 3.044], [1.316, -1.701, 1.776], [-1.301, 0.379, -2.694], [-2.669, 0.545, -2.671], [-3.0, 1.931, -2.113], [-2.234, 2.667, -1.619], [-4.206, 2.124, -2.166], [1.054, -0.138, -2.341], [2.479, -0.396, -0.537], [0.001, -0.014, 1.205], [2.966, 0.369, 1.727], [1.691, 1.345, 2.349], [2.48, -1.12, 3.581], [0.901, -0.605, 3.68], [0.506, -2.376, 1.925], [2.19, -2.217, 1.324], [-2.978, 0.644, -3.714], [-3.344, -0.076, -2.045]]}

CC(=O)N/C(O)=C\C(=O)CC(F)F

Energy above the relaxed shape: 6.124 eV

{"atoms": ["C", "C", "O", "N", "C", "O", "C", "C", "O", "C", "C", "F", "F", "H", "H", "H", "H", "H", "H", "H", "H", "H"],
 "forces": [[-3.933, 9.889, -0.754], [8.617, -11.225, -3.986], [-2.241, 2.618, 1.288], [0.301, 4.499, 0.053], [8.627, 4.89, -3.094], [-1.748, -1.802, 0.75], [-4.06, -10.736, 3.226], [-2.867, 1.148, -1.216], [3.691, -3.317, 0.315], [-9.868, 12.42, -3.142], [-1.439, 5.598, -3.906], [3.218, 1.461, 5.316], [-3.723, -5.525, 0.327], [0.974, -1.987, 2.651], [-0.191, 0.55, -0.359], [-2.048, -1.366, 0.479], [-4.151, -0.018, 1.262], [-0.116, 1.08, -0.219], [-0.913, 3.526, -0.358], [1.604, 0.217, 1.823], [7.982, -9.306, -0.262], [2.288, -2.613, -0.191]],
 "positions": [[0.332, 3.571, -0.494], [1.163, 2.594, -0.683], [2.362, 2.572, -1.103], [0.693, 1.229, -0.582], [1.327, 0.086, -0.583], [2.676, 0.121, -0.955], [0.816, -1.028, -0.373], [-0.543, -1.175, 0.17], [-1.454, -0.213, 0.2], [-1.065, -2.675, 0.46], [-2.011, -2.6, 1.616], [-1.312, -2.437, 2.646], [-2.585, -3.694, 1.756], [0.342, 4.427, -1.41], [0.566, 3.999, 0.489], [-0.687, 3.426, -0.569], [-0.166, 1.058, -0.227], [2.967, 1.026, -0.985], [1.368, -2.123, -0.345], [-1.814, -2.786, -0.484], [-0.524, -3.374, 0.375], [-2.843, -1.648, 1.552]]}

COC(=O)C/C=C/COP(=O)(OC)OC

Energy above the relaxed shape: 1.003 eV

{"atoms": ["C", "O", "C", "O", "C", "C", "C", "C", "O", "P", "O", "O", "C", "O", "C", "H", "H", "H", "H", "H", "H", "H", "H", "H", "H", "H", "H", "H", "H", "H"],
 "forces": [[-0.038, 0.023, -0.056], [-0.396, -0.195, 0.123], [0.683, 1.696, 0.154], [0.372, 0.375, -0.788], [0.33, -7.665, -1.967], [-1.279, 2.283, 0.175], [0.368, -0.238, 0.051], [0.037, 0.095, 0.001], [-0.03, -0.007, -0.005], [-0.015, 0.04, 0.012], [-0.002, -0.014, -0.01], [-0.028, -0.019, 0.012], [0.0, 0.012, -0.031], [0.025, -0.031, 0.002], [0.017, 0.022, 0.002], [-0.019, -0.01, 0.009], [-0.012, 0.009, 0.005], [0.005, 0.001, 0.003], [0.241, 2.977, 0.968], [0.294, 0.427, 1.437], [-0.616, 0.291, -0.135], [0.031, -0.034, 0.007], [0.018, -0.013, 0.01], [0.012, -0.015, 0.006], [0.011, -0.013, 0.015], [0.0, 0.002, 0.008], [0.007, 0.003, 0.0], [-0.006, 0.002, -0.004], [-0.007, -0.008, 0.0], [-0.005, -0.002, -0.005]],
 "positions": [[4.939, -1.532, -0.097], [3.806, -2.12, 0.552], [2.713, -1.345, 0.572], [2.666, -0.248, 0.073], [1.595, -1.812, 1.375], [0.283, -1.316, 1.119], [-0.814, -1.916, 0.665], [-2.123, -1.235, 0.437], [-2.017, 0.168, 0.691], [-2.265, 1.214, -0.458], [-2.443, 0.642, -1.788], [-1.091, 2.252, -0.329], [0.141, 1.985, -1.024], [-3.473, 2.027, 0.131], [-4.003, 3.097, -0.661], [5.725, -2.276, -0.038], [5.235, -0.619, 0.413], [4.705, -1.302, -1.132], [1.533, -3.062, 0.995], [1.873, -2.03, 2.367], [0.251, -0.262, 1.357], [-0.799, -2.974, 0.423], [-2.457, -1.393, -0.589], [-2.885, -1.626, 1.113], [0.676, 1.164, -0.554], [-0.067, 1.749, -2.065], [0.729, 2.893, -0.952], [-4.259, 2.736, -1.654], [-3.274, 3.902, -0.732], [-4.891, 3.447, -0.147]]}

CC#C[SiH2]OCCC

Energy above the relaxed shape: 9.433 eV

{"atoms": ["C", "C", "C", "Si", "O", "C", "C", "C", "H", "H", "H", "H", "H", "H", "H", "H", "H", "H", "H", "H"],
 "forces": [[1.197, -1.93, 4.527], [33.375, -3.619, -17.591], [-30.2, 3.074, 14.602], [1.314, 0.364, 4.174], [-0.067, -2.116, 2.972], [-7.055, 6.145, -3.787], [3.582, 3.217, 13.629], [-4.681, -6.306, -13.026], [-2.678, 0.794, -1.963], [-0.726, 0.225, 0.349], [-0.245, 1.282, -0.453], [-0.068, -0.505, -2.221], [-0.88, 1.674, -1.008], [1.77, -1.656, 0.172], [4.176, -0.341, -3.161], [0.469, -1.898, -1.715], [-2.581, -1.956, -8.301], [1.279, 0.297, 0.303], [2.83, 2.455, 9.548], [-0.813, 0.804, 2.953]],
 "positions": [[3.746, 1.131, -0.92], [2.442, 1.303, -0.046], [1.527, 1.395, 0.389], [-0.08, 1.642, 1.111], [-1.067, 0.433, 0.881], [-1.322, -0.263, -0.215], [-2.356, -1.304, -0.353], [-1.498, -2.356, 0.398], [4.683, 0.783, -0.136], [3.762, 0.341, -1.679], [4.171, 2.006, -1.324], [0.045, 1.838, 2.756], [-0.607, 2.864, 0.741], [-2.187, 0.761, -0.799], [-0.698, -0.167, -0.965], [-3.125, -0.799, 0.382], [-2.609, -1.545, -1.205], [-2.238, -3.232, 0.41], [-1.37, -2.169, 1.277], [-0.74, -2.697, -0.472]]}